Computed enthalpies of isomers of C15H22N8O (isolated molecules, 298.15 K, ±4 kJ/mol)

isomer: ΔH relative to the lowest isomer listed (kJ/mol)
CN(c1cc2c(N)ccnc2cc1NN)[C@H]1CC[C@@](C=O)(NN)N1: 151
Cn1nnnc1N[C@H]1CNC[C@H](CCc2cccc(C(N)=O)n2)C1: 0